Enthalpies of isomers of C17H21N3OS (calculated, isolated molecules, 298.15 K, ±0.9 kcal/mol):

isomer: ΔH relative to the lowest isomer listed (kcal/mol)
- CC(=O)n1ncnc1C#C[C@]12CCCC[C@H]1[C@@H]1CCSC[C@@H]12: 65.2
- O[C@H](c1ccnnc1)c1cccc(CS[C@H]2CCCCN2)c1: 45.0
- O=C(n1ncc2ccccc21)[C@]12CCCCC[C@@H]1CNCS2: 28.5
- CC(=O)Nc1cnc2ccc(CSC3CCCC3)c(C)c2n1: 0.0